Conformers, computed (isolated molecules, atoms numbered as in the SMILES, hydrogens last, ±0.4 kJ/mol)

**CO[C@@H]1N[C@@H]([C@H](C)n2cnc([Si](C)(C)C)c2)CCS1**

conformer: shape, energy above the lowest (kJ/mol)
1: C1-O2-C3-N4 -167°; N4-C5-C6-C7 -60°; C5-C6-N8-C9 65°; N10-C11-Si12-C13 56°; O2 on C3 axial; C6 on C5 equatorial, 0.00
2: C1-O2-C3-N4 -168°; N4-C5-C6-C7 -157°; C5-C6-N8-C9 103°; N10-C11-Si12-C13 -65°; O2 on C3 axial; C6 on C5 equatorial, 4.13
3: C1-O2-C3-N4 -62°; N4-C5-C6-C7 63°; C5-C6-N8-C9 -80°; N10-C11-Si12-C13 -111°; O2 on C3 axial; C6 on C5 equatorial, 6.38
4: C1-O2-C3-N4 -72°; N4-C5-C6-C7 -176°; C5-C6-N8-C9 93°; N10-C11-Si12-C13 177°, 10.57
5: C1-O2-C3-N4 -72°; N4-C5-C6-C7 -63°; C5-C6-N8-C9 64°; N10-C11-Si12-C13 59°, 14.80

**CO[C@@H]1N[C@H]([C@@H](C)n2cnc([Si](C)(C)C)c2)CCS1**

1: C1-O2-C3-N4 -72°; N4-C5-C6-C7 63°; C5-C6-N8-C9 105°; N10-C11-Si12-C13 178°; O2 on C3 equatorial; C6 on C5 equatorial, 0.00
2: C1-O2-C3-N4 -168°; N4-C5-C6-C7 61°; C5-C6-N8-C9 107°; N10-C11-Si12-C13 -178°; O2 on C3 equatorial; C6 on C5 equatorial, 1.91
3: C1-O2-C3-N4 -74°; N4-C5-C6-C7 -54°; C5-C6-N8-C9 -73°; N10-C11-Si12-C13 64°; O2 on C3 equatorial; C6 on C5 equatorial, 5.43
4: C1-O2-C3-N4 53°; N4-C5-C6-C7 61°; C5-C6-N8-C9 107°; N10-C11-Si12-C13 -118°; O2 on C3 equatorial; C6 on C5 equatorial, 12.33
5: C1-O2-C3-N4 52°; N4-C5-C6-C7 -48°; C5-C6-N8-C9 124°; N10-C11-Si12-C13 -58°; O2 on C3 equatorial; C6 on C5 equatorial, 13.16

**CO[C@@H]1N[C@@](C)(C#N)CO1**

1: C1-O2-C3-N4 -172°, 0.00
2: C1-O2-C3-N4 62°, 3.49
3: C1-O2-C3-N4 -179°, 4.07
4: C1-O2-C3-N4 -175°, 4.20
5: C1-O2-C3-N4 74°, 15.37

**CO[C@@H]1N[C@H](Cl)[C@@H](CO)C[C@@H]1N(O)C(=O)O**

1: C1-O2-C3-N4 -64°; C5-C7-C8-O9 -62°; C7-C8-O9-H26 -69°; C10-C11-N12-O13 -46°; C11-N12-O13-H30 -60°; O2 on C3 axial; Cl6 on C5 axial; C8 on C7 axial; N12 on C11 equatorial; hydrogen bond O13-H···O2 1.95 Å, 0.00
2: C1-O2-C3-N4 -66°; C5-C7-C8-O9 -65°; C7-C8-O9-H26 176°; C10-C11-N12-O13 168°; C11-N12-O13-H30 144°; O2 on C3 axial; Cl6 on C5 axial; C8 on C7 axial; N12 on C11 equatorial; hydrogen bond O13-H···O15 1.88 Å, 11.04
3: C1-O2-C3-N4 -67°; C5-C7-C8-O9 179°; C7-C8-O9-H26 179°; C10-C11-N12-O13 168°; C11-N12-O13-H30 146°; O2 on C3 axial; Cl6 on C5 axial; C8 on C7 axial; N12 on C11 equatorial; hydrogen bond O13-H···O15 1.88 Å, 14.49
4: C1-O2-C3-N4 -73°; C5-C7-C8-O9 174°; C7-C8-O9-H26 -69°; C10-C11-N12-O13 -144°; C11-N12-O13-H30 -151°; O2 on C3 axial; Cl6 on C5 axial; C8 on C7 axial; N12 on C11 equatorial; hydrogen bond O13-H···O15 1.92 Å, 28.28
5: C1-O2-C3-N4 -140°; C5-C7-C8-O9 59°; C7-C8-O9-H26 -167°; C10-C11-N12-O13 -65°; C11-N12-O13-H30 -150°; O2 on C3 equatorial; Cl6 on C5 equatorial; C8 on C7 equatorial; N12 on C11 axial; hydrogen bond N4-H···O13 2.29 Å; hydrogen bond O13-H···O15 1.90 Å, 31.46

**CO[C@@H]1N[C@H](Cl)[C@@H](CO)C[C@H]1N(O)C(=O)O**

1: C1-O2-C3-N4 -74°; C5-C7-C8-O9 178°; C7-C8-O9-H26 173°; C10-C11-N12-O13 67°; C11-N12-O13-H30 144°; O2 on C3 equatorial; Cl6 on C5 equatorial; C8 on C7 equatorial; N12 on C11 equatorial; hydrogen bond O13-H···O15 1.92 Å, 0.00
2: C1-O2-C3-N4 67°; C5-C7-C8-O9 61°; C7-C8-O9-H26 -172°; C10-C11-N12-O13 66°; C11-N12-O13-H30 106°; O2 on C3 equatorial; Cl6 on C5 equatorial; C8 on C7 equatorial; N12 on C11 equatorial, 6.35
3: C1-O2-C3-N4 -146°; C5-C7-C8-O9 61°; C7-C8-O9-H26 -171°; C10-C11-N12-O13 62°; C11-N12-O13-H30 -149°; O2 on C3 equatorial; Cl6 on C5 equatorial; C8 on C7 equatorial; N12 on C11 equatorial; hydrogen bond O13-H···O15 1.94 Å, 8.56
4: C1-O2-C3-N4 68°; C5-C7-C8-O9 -179°; C7-C8-O9-H26 79°; C10-C11-N12-O13 60°; C11-N12-O13-H30 -154°; O2 on C3 equatorial; Cl6 on C5 equatorial; C8 on C7 equatorial; N12 on C11 equatorial; hydrogen bond O13-H···O15 1.95 Å, 11.25
5: C1-O2-C3-N4 62°; C5-C7-C8-O9 180°; C7-C8-O9-H26 77°; C10-C11-N12-O13 -135°; C11-N12-O13-H30 -158°; O2 on C3 equatorial; Cl6 on C5 equatorial; C8 on C7 equatorial; N12 on C11 equatorial; hydrogen bond O13-H···O15 1.94 Å, 18.60

**CO[C@@H]1N[C@@H](NC(C)=O)C[C@]1(O)OC**

1: C1-O2-C3-N4 -68°; N4-C5-N6-C7 66°; C5-N6-C7-C8 -177°; C10-C11-O12-H27 22°; C10-C11-O13-C14 -177°; hydrogen bond O12-H···O9 1.82 Å, 0.00
2: C1-O2-C3-N4 -155°; N4-C5-N6-C7 -163°; C5-N6-C7-C8 -178°; C10-C11-O12-H27 172°; C10-C11-O13-C14 55°, 2.31
3: C1-O2-C3-N4 -64°; N4-C5-N6-C7 -99°; C5-N6-C7-C8 176°; C10-C11-O12-H27 178°; C10-C11-O13-C14 52°; hydrogen bond N6-H···O12 2.19 Å, 6.26
4: C1-O2-C3-N4 -73°; N4-C5-N6-C7 -166°; C5-N6-C7-C8 -176°; C10-C11-O12-H27 -63°; C10-C11-O13-C14 -171°, 6.83
5: C1-O2-C3-N4 -155°; N4-C5-N6-C7 -166°; C5-N6-C7-C8 168°; C10-C11-O12-H27 21°; C10-C11-O13-C14 62°, 7.71